Effects of one substituent, computed (gas phase, 298.15 K, ±0.6 kcal/mol)

Bond dissociation enthalpy

substituent: molecule | product | bond dissociation enthalpy (kcal/mol)
cyclopropyl: CC(=O)Oc1nc2ccc(C3CC3)cc2[nH]1 | CC(=O)Oc1nc2[c]cc(C3CC3)cc2[nH]1 + [H] | 114.4
methyl: CC(=O)Oc1nc2ccc(C)cc2[nH]1 | CC(=O)Oc1nc2[c]cc(C)cc2[nH]1 + [H] | 114.4
ethyl: CCc1ccc2nc(OC(C)=O)[nH]c2c1 | CCc1c[c]c2nc(OC(C)=O)[nH]c2c1 + [H] | 114.4
vinyl: C=Cc1ccc2nc(OC(C)=O)[nH]c2c1 | C=Cc1c[c]c2nc(OC(C)=O)[nH]c2c1 + [H] | 114.5
H: CC(=O)Oc1nc2ccccc2[nH]1 | CC(=O)Oc1nc2[c]cccc2[nH]1 + [H] | 114.6
carbamoyl: CC(=O)Oc1nc2ccc(C(N)=O)cc2[nH]1 | CC(=O)Oc1nc2[c]cc(C(N)=O)cc2[nH]1 + [H] | 114.9
ethynyl: C#Cc1ccc2nc(OC(C)=O)[nH]c2c1 | C#Cc1c[c]c2nc(OC(C)=O)[nH]c2c1 + [H] | 114.9
acetyl: CC(=O)Oc1nc2ccc(C(C)=O)cc2[nH]1 | CC(=O)Oc1nc2[c]cc(C(C)=O)cc2[nH]1 + [H] | 114.9
methoxycarbonyl: COC(=O)c1ccc2nc(OC(C)=O)[nH]c2c1 | COC(=O)c1c[c]c2nc(OC(C)=O)[nH]c2c1 + [H] | 114.9
acetoxy: CC(=O)Oc1ccc2nc(OC(C)=O)[nH]c2c1 | CC(=O)Oc1c[c]c2nc(OC(C)=O)[nH]c2c1 + [H] | 114.9
carboxy: CC(=O)Oc1nc2ccc(C(=O)O)cc2[nH]1 | CC(=O)Oc1nc2[c]cc(C(=O)O)cc2[nH]1 + [H] | 115.0
methylsulfonyl: CC(=O)Oc1nc2ccc(S(C)(=O)=O)cc2[nH]1 | CC(=O)Oc1nc2[c]cc(S(C)(=O)=O)cc2[nH]1 + [H] | 115.2

Proton affinity

substituent: molecule | product | proton affinity (kcal/mol)
trifluoromethyl: CS(=O)(=O)c1ccc(C(F)(F)F)nn1 | CS(=O)(=O)c1ccc(C(F)(F)F)[nH+]n1 | 200.8
bromo: CS(=O)(=O)c1ccc(Br)nn1 | CS(=O)(=O)c1ccc(Br)[nH+]n1 | 206.8
acetyl: CC(=O)c1ccc(S(C)(=O)=O)nn1 | CC(=O)c1ccc(S(C)(=O)=O)n[nH+]1 | 209.1
H: CS(=O)(=O)c1cccnn1 | CS(=O)(=O)c1ccc[nH+]n1 | 209.5
ethynyl: C#Cc1ccc(S(C)(=O)=O)nn1 | C#Cc1ccc(S(C)(=O)=O)n[nH+]1 | 211.7
methoxycarbonyl: COC(=O)c1ccc(S(C)(=O)=O)nn1 | COC(=O)c1ccc(S(C)(=O)=O)n[nH+]1 | 213.3
acetoxy: CC(=O)Oc1ccc(S(C)(=O)=O)nn1 | CC(=O)Oc1ccc(S(C)(=O)=O)n[nH+]1 | 215.3
ethyl: CCc1ccc(S(C)(=O)=O)nn1 | CCc1ccc(S(C)(=O)=O)n[nH+]1 | 216.0
cyclopropyl: CS(=O)(=O)c1ccc(C2CC2)nn1 | CS(=O)(=O)c1ccc(C2CC2)[nH+]n1 | 217.2
phenyl: CS(=O)(=O)c1ccc(-c2ccccc2)nn1 | CS(=O)(=O)c1ccc(-c2ccccc2)[nH+]n1 | 218.5
tert-butyl: CC(C)(C)c1ccc(S(C)(=O)=O)nn1 | CC(C)(C)c1ccc(S(C)(=O)=O)n[nH+]1 | 219.1
dimethylamino: CN(C)c1ccc(S(C)(=O)=O)nn1 | CN(C)c1ccc(S(C)(=O)=O)n[nH+]1 | 223.9

difluoromethyl: O=CCC(CC1CC1)C(F)F | [OH+]=CCC(CC1CC1)C(F)F | 191.8
H: O=CCCCC1CC1 | [OH+]=CCCCC1CC1 | 194.2
silyl: O=CCC([SiH3])CC1CC1 | [OH+]=CCC([SiH3])CC1CC1 | 194.7
cyclopropyl: O=CCC(CC1CC1)C1CC1 | [OH+]=CCC(CC1CC1)C1CC1 | 195.9
methyl: CC(CC=O)CC1CC1 | CC(CC=[OH+])CC1CC1 | 195.9
vinyl: C=CC(CC=O)CC1CC1 | C=CC(CC=[OH+])CC1CC1 | 198.2
2-thienyl: O=CCC(CC1CC1)c1cccs1 | [OH+]=CCC(CC1CC1)c1cccs1 | 198.9
benzyl: O=CCC(Cc1ccccc1)CC1CC1 | [OH+]=CCC(Cc1ccccc1)CC1CC1 | 204.1